**Conformers (calculated, isolated molecules, atoms numbered as in the SMILES, hydrogens last, ±0.1 kcal/mol)**

CC[C@@H](F)C(=O)OC

conformer: shape, energy above the lowest (kcal/mol)
- 1: C1-C2-C3-F4 -62°; C2-C3-C5-O6 62°; C3-C5-O7-C8 179°, 0.00
- 2: C1-C2-C3-F4 -63°; C2-C3-C5-O6 -113°; C3-C5-O7-C8 -179°, 0.13
- 3: C1-C2-C3-F4 62°; C2-C3-C5-O6 71°; C3-C5-O7-C8 179°, 0.14
- 4: C1-C2-C3-F4 61°; C2-C3-C5-O6 -106°; C3-C5-O7-C8 -178°, 0.27
- 5: C1-C2-C3-F4 175°; C2-C3-C5-O6 92°; C3-C5-O7-C8 179°, 0.67

C#Cc1coc(C(=O)n2ncc(C(=O)OC=C)c2S(N)(=O)=O)n1

- 1: O5-C6-C7-O8 -13°; C6-C7-N9-N10 120°; C11-C12-C13-O14 -159°; C12-C13-O15-C16 -179°; C13-O15-C16-C17 176°; hydrogen bond N20-H···O14 2.19 Å, 0.00
- 2: O5-C6-C7-O8 9°; C6-C7-N9-N10 -118°; C11-C12-C13-O14 -14°; C12-C13-O15-C16 179°; C13-O15-C16-C17 -163°; hydrogen bond N20-H···N23 2.29 Å, 1.61
- 3: O5-C6-C7-O8 19°; C6-C7-N9-N10 47°; C11-C12-C13-O14 141°; C12-C13-O15-C16 177°; C13-O15-C16-C17 180°, 4.43
- 4: O5-C6-C7-O8 -150°; C6-C7-N9-N10 37°; C11-C12-C13-O14 -40°; C12-C13-O15-C16 176°; C13-O15-C16-C17 176°; hydrogen bond N20-H···O8 2.23 Å, 4.73
- 5: O5-C6-C7-O8 -154°; C6-C7-N9-N10 43°; C11-C12-C13-O14 142°; C12-C13-O15-C16 178°; C13-O15-C16-C17 -178°, 4.78